**Molecules in contact (computed, gas phase, best geometry found, against the relaxed molecules far apart, ±0.4 kJ/mol)**

pair,binding energy (kJ/mol),closest contact
O=C[C@@H](Cl)CO with FC(F)F,12,O···H 2.35 Å
O=C[C@@H]1C=CC1 with Clc1ccccc1,20,O···H 2.86 Å
CCCSSC with CN(C)C,21,H···H 2.48 Å